## Conformers of CS[C@@H]1CCC=C[C@@H]1N(C)C, computed (isolated molecules, atoms numbered as in the SMILES, hydrogens last, ±0.1 kcal/mol)

{"conformer": "1", "shape": "C1-S2-C3-C4 -70°; C7-C8-N9-C10 70°", "energy_above_the_lowest_kcal_per_mol": 0.00}
{"conformer": "2", "shape": "C1-S2-C3-C4 -179°; C7-C8-N9-C10 65°", "energy_above_the_lowest_kcal_per_mol": 0.27}
{"conformer": "3", "shape": "C1-S2-C3-C4 -151°; C7-C8-N9-C10 88°", "energy_above_the_lowest_kcal_per_mol": 0.67}
{"conformer": "4", "shape": "C1-S2-C3-C4 53°; C7-C8-N9-C10 83°", "energy_above_the_lowest_kcal_per_mol": 1.54}
{"conformer": "5", "shape": "C1-S2-C3-C4 -69°; C7-C8-N9-C10 86°", "energy_above_the_lowest_kcal_per_mol": 2.12}